Isomers, calculated (gas phase, 298.15 K):

**C10H19BO2 (±0.01 eV)**

isomer	relative enthalpy (eV)
OB(O)[C@H]1CCCC[C@@H]2CCC[C@@H]21	0.000
OB(O)[C@H]1CCCC[C@H]2CCC[C@@H]21	0.040
OB(O)[C@H]1CCCC[C@H]2CCC[C@H]21	0.042
OB(O)[C@H]1CCCC[C@@H]2CCC[C@H]21	0.046

**C8H9NO (±0.009 eV)**

isomer	relative enthalpy (eV)
N#CCC1=C[C@H]([C@@H]2CO2)C1	0.000
N#CCC1=C[C@H]([C@H]2CO2)C1	0.001

**C17H28N2O3Si (±0.04 eV)**

isomer	relative enthalpy (eV)
CC(=O)NC[Si](C)(C)[C@H]1C[C@H]2C[C@@H](O)CC[C@@H]2Cc2cnoc21	0.000
CN(C)c1cccc([Si](C)(C)CC(=O)O[C@H]2COCCCN2)c1	0.118

**C16H28N4O3 (±0.014 eV)**

isomer	relative enthalpy (eV)
CC(=O)N[C@H]1NN(CC(=O)[C@H]2CC[C@@H]2O)[C@H]2CCC[C@@H](N)C[C@@H]12	0.000
CC(=O)N[C@H]1NN(CC(=O)[C@H]2CC[C@H]2O)[C@H]2CCC[C@@H](N)C[C@H]12	0.014
CC(=O)N[C@H]1NN(CC(=O)[C@@H]2CC[C@H]2O)[C@H]2CCC[C@H](N)C[C@@H]12	0.051
CC(=O)N[C@H]1NN(CC(=O)[C@H]2CC[C@H]2O)[C@@H]2CCC[C@H](N)C[C@@H]12	0.113

**C5H5N3OS (±0.02 eV)**

isomer	relative enthalpy (eV)
C=Cc1ncn(C(=O)S)n1	0.000
N#C[C@H](CO)c1cnsn1	0.043

**C6H8O2S (±0.008 eV)**

isomer	relative enthalpy (eV)
C=C[C@H](O)S/C=C/C=O	0.000
C=C[C@H](O)S/C=C\C=O	0.076

**C8H12O5 (±0.02 eV)**

isomer	relative enthalpy (eV)
CC(=O)CC(=O)C[C@H](O)CC(=O)O	0.000
COC(=O)C[C@H](CC=O)C(=O)OC	0.442
COC(=O)COC(=O)OCC1CC1	1.178

**C15H18N6O3 (±0.015 eV)**

isomer	relative enthalpy (eV)
O=C[C@H]1CC[C@H](N[C@@H](OC(=O)c2ccccc2)n2ncnn2)CN1	0.000
O=C[C@H]1CC[C@@H](N[C@@H](OC(=O)c2ccccc2)n2ncnn2)CN1	0.022
O=C[C@H]1CC[C@@H](N[C@H](OC(=O)c2ccccc2)n2ncnn2)CN1	0.031
O=C[C@H]1CC[C@H](N[C@H](OC(=O)c2ccccc2)n2ncnn2)CN1	0.132